# Dissociation curves (calculated, isolated molecules, molecules kept rigid in the shapes that they have in contact, zero with the same shapes far apart, machine-learned potential, ±0.1 kcal/mol)

## CC(=N)C1CC1 and benzene (c1ccccc1), C···C

distance (Å): interaction energy (kcal/mol)
2.96: -2.0
3.16: -3.8
3.36: -4.2
3.56: -3.9
3.76: -3.5
4.06: -2.7
4.36: -2.0
4.86: -1.2
5.36: -0.7
6.36: -0.3
7.36: -0.2
9.36: 0.0

## SCBr and OC=O, Br···H

2.03: -3.3
2.23: -7.3
2.43: -8.1
2.63: -7.7
2.83: -6.7
3.13: -5.1
3.43: -3.8
3.93: -2.3
4.43: -1.5
5.43: -0.6
6.43: -0.3
8.43: -0.1

## propyne (C#CC) and hydrogen chloride (Cl), C···Cl

3.11: -1.6
3.31: -3.6
3.51: -4.1
3.71: -3.9
3.91: -3.3
4.21: -2.5
4.51: -1.8
5.01: -1.1
5.51: -0.7
6.51: -0.3
7.51: -0.1
9.51: 0.0

## Br[C@@H]1COCO1 and water (O), O···H

1.51: -0.6
1.71: -4.5
1.91: -5.3
2.11: -4.9
2.31: -4.1
2.61: -3.0
2.91: -2.0
3.41: -1.1
3.91: -0.6
4.91: -0.2
5.91: -0.1
7.91: 0.0

## hydroxide ([OH-]) and ammonia (N), O···H

1.30: -8.2
1.50: -15.2
1.70: -16.7
1.90: -15.9
2.10: -14.3
2.40: -11.5
2.70: -9.2
3.20: -6.3
3.70: -4.5
4.70: -2.5
5.70: -1.5
7.70: -0.8

## O=CCCC=O and methyl formate (COC=O), C···O

2.76: -2.6
2.96: -4.8
3.16: -5.3
3.36: -5.0
3.56: -4.4
3.86: -3.5
4.16: -2.7
4.66: -1.8
5.16: -1.2
6.16: -0.6
7.16: -0.3
9.16: -0.1